Reaction energies (computed, gas phase, 298.15 K, ±3 kJ/mol)

reaction	reaction enthalpy (kJ/mol)	Gibbs energy of reaction (kJ/mol)
CSc1cccc2cc(C=O)[nH]c12 + C#N (hydrogen cyanide) → CSc1cccc2cc(C(O)C#N)[nH]c12	-29	17